# Conformers (calculated, gas phase, atoms numbered as in the SMILES, hydrogens last, ±0.004 eV)

## C1C[C@H]2CN[C@H](O[C@H]3CCOC3)C[C@H]2CCN1

conformer: shape | relative energy (eV)
- 1: N5-C6-O7-C8 70°; C6-O7-C8-C9 85°; C2 on C3 equatorial; O7 on C6 equatorial; C15 on C14 axial | 0.000
- 2: N5-C6-O7-C8 63°; C6-O7-C8-C9 155°; C2 on C3 equatorial; O7 on C6 equatorial; C15 on C14 axial | 0.018
- 3: N5-C6-O7-C8 67°; C6-O7-C8-C9 159°; C2 on C3 equatorial; O7 on C6 equatorial; C15 on C14 axial | 0.042
- 4: N5-C6-O7-C8 70°; C6-O7-C8-C9 78°; C2 on C3 equatorial; O7 on C6 equatorial; C15 on C14 axial | 0.090

## C1C[C@H]2CN[C@H](O[C@H]3CCOC3)C[C@@H]2CCN1

- 1: N5-C6-O7-C8 68°; C6-O7-C8-C9 74°; C2 on C3 equatorial; O7 on C6 equatorial; C15 on C14 equatorial | 0.000
- 2: N5-C6-O7-C8 70°; C6-O7-C8-C9 84°; C2 on C3 equatorial; O7 on C6 equatorial; C15 on C14 equatorial | 0.001
- 3: N5-C6-O7-C8 62°; C6-O7-C8-C9 153°; C2 on C3 equatorial; O7 on C6 equatorial; C15 on C14 equatorial | 0.019
- 4: N5-C6-O7-C8 68°; C6-O7-C8-C9 160°; C2 on C3 equatorial; O7 on C6 equatorial; C15 on C14 equatorial | 0.039
- 5: N5-C6-O7-C8 67°; C6-O7-C8-C9 74°; C2 on C3 equatorial; O7 on C6 equatorial; C15 on C14 equatorial | 0.071

## C1C[C@H]2CN[C@H](O[C@@H]3CCOC3)C[C@H]2CCN1

- 1: N5-C6-O7-C8 69°; C6-O7-C8-C9 -171°; C2 on C3 axial; O7 on C6 axial; C15 on C14 equatorial | 0.000
- 2: N5-C6-O7-C8 67°; C6-O7-C8-C9 -94°; C2 on C3 equatorial; O7 on C6 equatorial; C15 on C14 axial | 0.004
- 3: N5-C6-O7-C8 68°; C6-O7-C8-C9 -174°; C2 on C3 equatorial; O7 on C6 equatorial; C15 on C14 axial | 0.007
- 4: N5-C6-O7-C8 80°; C6-O7-C8-C9 53°; C2 on C3 axial; O7 on C6 axial; C15 on C14 equatorial; hydrogen bond N5-H···O11 2.16 Å | 0.021

## CN(C)N[C@H](C(=O)O)C(C)(C)C

- 1: C1-N2-N4-C5 -104°; N2-N4-C5-C6 -61°; N4-C5-C6-O7 -41°; C5-C6-O8-H21 179°; N4-C5-C9-C10 -67° | 0.000
- 2: C1-N2-N4-C5 82°; N2-N4-C5-C6 -87°; N4-C5-C6-O7 -39°; C5-C6-O8-H21 178°; N4-C5-C9-C10 53° | 0.015
- 3: C1-N2-N4-C5 -83°; N2-N4-C5-C6 -72°; N4-C5-C6-O7 -133°; C5-C6-O8-H21 -7°; N4-C5-C9-C10 64° | 0.032
- 4: C1-N2-N4-C5 47°; N2-N4-C5-C6 -84°; N4-C5-C6-O7 -38°; C5-C6-O8-H21 179°; N4-C5-C9-C10 175° | 0.074
- 5: C1-N2-N4-C5 -88°; N2-N4-C5-C6 -59°; N4-C5-C6-O7 143°; C5-C6-O8-H21 -180°; N4-C5-C9-C10 -60° | 0.079

## CO/C=C/OP(=O)(O)O

- 1: C1-O2-C3-C4 -1°; C3-C4-O5-P6 -128°; C4-O5-P6-O7 -45°; O5-P6-O8-H15 96°; O5-P6-O9-H16 -150° | 0.000
- 2: C1-O2-C3-C4 0°; C3-C4-O5-P6 -72°; C4-O5-P6-O7 62°; O5-P6-O8-H15 139°; O5-P6-O9-H16 44° | 0.056
- 3: C1-O2-C3-C4 -1°; C3-C4-O5-P6 -171°; C4-O5-P6-O7 177°; O5-P6-O8-H15 -167°; O5-P6-O9-H16 100° | 0.074
- 4: C1-O2-C3-C4 0°; C3-C4-O5-P6 -5°; C4-O5-P6-O7 -177°; O5-P6-O8-H15 151°; O5-P6-O9-H16 -99° | 0.138

## CO/C=C\OP(=O)(O)O

- 1: C1-O2-C3-C4 -126°; C3-C4-O5-P6 30°; C4-O5-P6-O7 45°; O5-P6-O8-H15 -107°; O5-P6-O9-H16 66° | 0.000
- 2: C1-O2-C3-C4 -125°; C3-C4-O5-P6 31°; C4-O5-P6-O7 44°; O5-P6-O8-H15 67°; O5-P6-O9-H16 67° | 0.035
- 3: C1-O2-C3-C4 -166°; C3-C4-O5-P6 -85°; C4-O5-P6-O7 -59°; O5-P6-O8-H15 -2°; O5-P6-O9-H16 110° | 0.069
- 4: C1-O2-C3-C4 -135°; C3-C4-O5-P6 29°; C4-O5-P6-O7 163°; O5-P6-O8-H15 109°; O5-P6-O9-H16 53° | 0.099